## Enthalpies of isomers of C8H15NO, computed (gas phase, 298.15 K, machine-learned potential, ±0.2 kcal/mol)

| isomer | enthalpy above the lowest of these (kcal/mol) |
| --- | --- |
| C[C@H]1C[C@@H](CN)CCC1=O | 0.0 |
| C[C@H]1C[C@H](CN)CCC1=O | 1.2 |